Deprotonation enthalpies, computed (isolated molecules, 298.15 K, ±0.4 kcal/mol):

**COCC(C)(C)O**

ion formed: atom, deprotonation enthalpy (kcal/mol)
COCC(C)(C)[O-]: O, 373.4

**OC(S)c1cccs1**

OC([S-])c1cccs1: S, 338.9

**NC(=O)CC(S)=NO**

NC(=O)CC([S-])=NO: S, 320.2
NC(=O)CC(S)=N[O-]: O, 342.4
[NH-]C(=O)CC(S)=NO: N, 348.6
NC(=O)[CH-]C(S)=NO: C, 348.9

**CS(=O)C(Cl)Cl**

CS(=O)[C-](Cl)Cl: C, 354.7
[CH2-]S(=O)C(Cl)Cl: C, 362.9

**CSCC(N)S(C)(=O)=O**

[CH2-]S(=O)(=O)C(N)CSC: C, 359.5
CSC[C-](N)S(C)(=O)=O: C, 364.1

**CC(N=O)[N+](=O)[O-]**

C[C-](N=O)[N+](=O)[O-]: C, 320.1

**NCCC=NCCl**

[NH-]CCC=NCCl: N, 385.8